**Isomers (computed, isolated molecules, 298.15 K, ±1.1 kJ/mol)**

C13H18N2O

isomer	ΔH relative to the lowest isomer listed (kJ/mol)
CC(=O)N[C@@H]1CCC[C@H](c2ccccc2)N1	0
CC(=O)N[C@@H]1CCC[C@@H](c2ccccc2)N1	9

C11H13F3O2

isomer	ΔH relative to the lowest isomer listed (kJ/mol)
CC[C@@H](O)[C@H](O)c1ccc(C(F)(F)F)cc1	0
CC[C@@H](O)[C@@H](O)c1ccc(C(F)(F)F)cc1	3

C16H20N4S

isomer	ΔH relative to the lowest isomer listed (kJ/mol)
c1cnc2ncnc(C[C@@H]3CNC[C@H]4CCCS[C@H]43)c2c1	0
c1cnc2ncnc(C[C@@H]3CNC[C@@H]4CCCS[C@H]43)c2c1	8
c1cnc2ncnc(C[C@@H]3CNC[C@H]4CCCS[C@@H]43)c2c1	17
c1cnc2ncnc(C[C@@H]3CNC[C@@H]4CCCS[C@@H]43)c2c1	25